Enthalpies of homolysis (calculated, gas phase, 298.15 K, ±0.5 kcal/mol):

**CC(=O)c1cc([N+](=O)[O-])[nH]n1**

{"bond": "C-N", "radicals_formed": "CC(=O)c1c[c][nH]n1 + O=[N+][O-]", "enthalpy_of_homolysis_kcal_per_mol": 75.2}
{"bond": "C-C", "radicals_formed": "[CH3] + O=[C]c1cc([N+](=O)[O-])[nH]n1", "enthalpy_of_homolysis_kcal_per_mol": 88.6}
{"bond": "C-H", "radicals_formed": "[CH2]C(=O)c1cc([N+](=O)[O-])[nH]n1 + [H]", "enthalpy_of_homolysis_kcal_per_mol": 95.9}
{"bond": "C-C", "radicals_formed": "C[C]=O + O=[N+]([O-])c1c[c]n[nH]1", "enthalpy_of_homolysis_kcal_per_mol": 103.9}
{"bond": "N-H", "radicals_formed": "CC(=O)C1=N[N]C([N+](=O)[O-])=C1 + [H]", "enthalpy_of_homolysis_kcal_per_mol": 113.7}
{"bond": "C-H", "radicals_formed": "CC(=O)c1[c]c([N+](=O)[O-])[nH]n1 + [H]", "enthalpy_of_homolysis_kcal_per_mol": 124.1}

**CC(C)(C)c1cc(-c2ccccc2)[nH]n1**

{"bond": "C-C", "radicals_formed": "[CH3] + C[C](C)c1cc(-c2ccccc2)[nH]n1", "enthalpy_of_homolysis_kcal_per_mol": 77.4}
{"bond": "N-H", "radicals_formed": "CC(C)(C)C1=N[N]C(c2ccccc2)=C1 + [H]", "enthalpy_of_homolysis_kcal_per_mol": 97.7}
{"bond": "C-H", "radicals_formed": "[CH2]C(C)(C)c1cc(-c2ccccc2)[nH]n1 + [H]", "enthalpy_of_homolysis_kcal_per_mol": 102.6}
{"bond": "C-C", "radicals_formed": "C[C](C)C + [c]1cc(-c2ccccc2)[nH]n1", "enthalpy_of_homolysis_kcal_per_mol": 105.7}
{"bond": "C-H", "radicals_formed": "CC(C)(C)c1cc(-c2[c]cccc2)[nH]n1 + [H]", "enthalpy_of_homolysis_kcal_per_mol": 111.9}
{"bond": "C-H", "radicals_formed": "CC(C)(C)c1cc(-c2c[c]ccc2)[nH]n1 + [H]", "enthalpy_of_homolysis_kcal_per_mol": 112.7}
{"bond": "C-H", "radicals_formed": "CC(C)(C)c1cc(-c2cc[c]cc2)[nH]n1 + [H]", "enthalpy_of_homolysis_kcal_per_mol": 113.1}
{"bond": "C-H", "radicals_formed": "CC(C)(C)c1[c]c(-c2ccccc2)[nH]n1 + [H]", "enthalpy_of_homolysis_kcal_per_mol": 119.6}
{"bond": "C-C", "radicals_formed": "CC(C)(C)c1c[c][nH]n1 + [c]1ccccc1", "enthalpy_of_homolysis_kcal_per_mol": 125.3}

**CC(C)(C)c1cc(C(=O)O)[nH]n1**

{"bond": "C-C", "radicals_formed": "[CH3] + C[C](C)c1cc(C(=O)O)[nH]n1", "enthalpy_of_homolysis_kcal_per_mol": 77.7}
{"bond": "C-H", "radicals_formed": "[CH2]C(C)(C)c1cc(C(=O)O)[nH]n1 + [H]", "enthalpy_of_homolysis_kcal_per_mol": 102.7}
{"bond": "C-C", "radicals_formed": "C[C](C)C + O=C(O)c1c[c]n[nH]1", "enthalpy_of_homolysis_kcal_per_mol": 106.8}
{"bond": "N-H", "radicals_formed": "CC(C)(C)C1=N[N]C(C(=O)O)=C1 + [H]", "enthalpy_of_homolysis_kcal_per_mol": 108.9}
{"bond": "C-O", "radicals_formed": "CC(C)(C)c1cc([C]=O)[nH]n1 + [OH]", "enthalpy_of_homolysis_kcal_per_mol": 110.5}
{"bond": "O-H", "radicals_formed": "CC(C)(C)c1cc(C([O])=O)[nH]n1 + [H]", "enthalpy_of_homolysis_kcal_per_mol": 111.8}
{"bond": "C-C", "radicals_formed": "CC(C)(C)c1c[c][nH]n1 + O=[C]O", "enthalpy_of_homolysis_kcal_per_mol": 114.0}
{"bond": "C-H", "radicals_formed": "CC(C)(C)c1[c]c(C(=O)O)[nH]n1 + [H]", "enthalpy_of_homolysis_kcal_per_mol": 120.9}

**CC(C)(C)c1cc(C(F)(F)F)n[nH]1**

{"bond": "C-C", "radicals_formed": "[CH3] + C[C](C)c1cc(C(F)(F)F)n[nH]1", "enthalpy_of_homolysis_kcal_per_mol": 76.2}
{"bond": "C-H", "radicals_formed": "[CH2]C(C)(C)c1cc(C(F)(F)F)n[nH]1 + [H]", "enthalpy_of_homolysis_kcal_per_mol": 102.1}
{"bond": "N-H", "radicals_formed": "CC(C)(C)C1=CC(C(F)(F)F)=N[N]1 + [H]", "enthalpy_of_homolysis_kcal_per_mol": 107.0}
{"bond": "C-C", "radicals_formed": "C[C](C)C + FC(F)(F)c1c[c][nH]n1", "enthalpy_of_homolysis_kcal_per_mol": 108.9}
{"bond": "C-C", "radicals_formed": "CC(C)(C)c1c[c]n[nH]1 + F[C](F)F", "enthalpy_of_homolysis_kcal_per_mol": 114.1}
{"bond": "C-H", "radicals_formed": "CC(C)(C)c1[c]c(C(F)(F)F)n[nH]1 + [H]", "enthalpy_of_homolysis_kcal_per_mol": 121.4}
{"bond": "C-F", "radicals_formed": "CC(C)(C)c1cc([C](F)F)n[nH]1 + [F]", "enthalpy_of_homolysis_kcal_per_mol": 121.7}

**CC(C)(C)c1cc(C(N)=O)[nH]n1**

{"bond": "C-C", "radicals_formed": "[CH3] + C[C](C)c1cc(C(N)=O)[nH]n1", "enthalpy_of_homolysis_kcal_per_mol": 77.7}
{"bond": "C-N", "radicals_formed": "CC(C)(C)c1cc([C]=O)[nH]n1 + [NH2]", "enthalpy_of_homolysis_kcal_per_mol": 100.8}
{"bond": "C-H", "radicals_formed": "[CH2]C(C)(C)c1cc(C(N)=O)[nH]n1 + [H]", "enthalpy_of_homolysis_kcal_per_mol": 102.5}
{"bond": "N-H", "radicals_formed": "CC(C)(C)C1=N[N]C(C(N)=O)=C1 + [H]", "enthalpy_of_homolysis_kcal_per_mol": 104.0}
{"bond": "C-C", "radicals_formed": "C[C](C)C + NC(=O)c1c[c]n[nH]1", "enthalpy_of_homolysis_kcal_per_mol": 106.4}
{"bond": "C-C", "radicals_formed": "CC(C)(C)c1c[c][nH]n1 + N[C]=O", "enthalpy_of_homolysis_kcal_per_mol": 109.6}
{"bond": "N-H", "radicals_formed": "CC(C)(C)c1cc(C([NH])=O)[nH]n1 + [H]", "enthalpy_of_homolysis_kcal_per_mol": 112.1}
{"bond": "C-H", "radicals_formed": "CC(C)(C)c1[c]c(C(N)=O)[nH]n1 + [H]", "enthalpy_of_homolysis_kcal_per_mol": 119.3}

**CC(C)(C)c1cc(C2CC2)n[nH]1**

{"bond": "C-C", "radicals_formed": "[CH3] + C[C](C)c1cc(C2CC2)n[nH]1", "enthalpy_of_homolysis_kcal_per_mol": 75.6}
{"bond": "N-H", "radicals_formed": "CC(C)(C)C1=CC(C2CC2)=N[N]1 + [H]", "enthalpy_of_homolysis_kcal_per_mol": 99.8}
{"bond": "C-H", "radicals_formed": "CC(C)(C)c1cc([C]2CC2)n[nH]1 + [H]", "enthalpy_of_homolysis_kcal_per_mol": 100.8}
{"bond": "C-H", "radicals_formed": "[CH2]C(C)(C)c1cc(C2CC2)n[nH]1 + [H]", "enthalpy_of_homolysis_kcal_per_mol": 102.0}
{"bond": "C-C", "radicals_formed": "C[C](C)C + [c]1cc(C2CC2)n[nH]1", "enthalpy_of_homolysis_kcal_per_mol": 107.1}
{"bond": "C-H", "radicals_formed": "CC(C)(C)c1cc(C2[CH]C2)n[nH]1 + [H]", "enthalpy_of_homolysis_kcal_per_mol": 108.4}
{"bond": "C-C", "radicals_formed": "CC(C)(C)c1c[c]n[nH]1 + [CH]1CC1", "enthalpy_of_homolysis_kcal_per_mol": 118.0}
{"bond": "C-H", "radicals_formed": "CC(C)(C)c1[c]c(C2CC2)n[nH]1 + [H]", "enthalpy_of_homolysis_kcal_per_mol": 119.6}

**CC(C)(C)c1cc(CN)n[nH]1**

{"bond": "C-N", "radicals_formed": "[CH2]c1cc(C(C)(C)C)[nH]n1 + [NH2]", "enthalpy_of_homolysis_kcal_per_mol": 75.1}
{"bond": "C-C", "radicals_formed": "[CH3] + C[C](C)c1cc(CN)n[nH]1", "enthalpy_of_homolysis_kcal_per_mol": 75.9}
{"bond": "C-H", "radicals_formed": "CC(C)(C)c1cc([CH]N)n[nH]1 + [H]", "enthalpy_of_homolysis_kcal_per_mol": 81.1}
{"bond": "N-H", "radicals_formed": "CC(C)(C)c1cc(C[NH])n[nH]1 + [H]", "enthalpy_of_homolysis_kcal_per_mol": 100.3}
{"bond": "C-C", "radicals_formed": "CC(C)(C)c1c[c]n[nH]1 + [CH2]N", "enthalpy_of_homolysis_kcal_per_mol": 100.8}
{"bond": "N-H", "radicals_formed": "CC(C)(C)C1=CC(CN)=N[N]1 + [H]", "enthalpy_of_homolysis_kcal_per_mol": 101.8}
{"bond": "C-H", "radicals_formed": "[CH2]C(C)(C)c1cc(CN)n[nH]1 + [H]", "enthalpy_of_homolysis_kcal_per_mol": 102.0}
{"bond": "C-C", "radicals_formed": "C[C](C)C + NCc1c[c][nH]n1", "enthalpy_of_homolysis_kcal_per_mol": 106.8}
{"bond": "C-H", "radicals_formed": "CC(C)(C)c1[c]c(CN)n[nH]1 + [H]", "enthalpy_of_homolysis_kcal_per_mol": 119.8}

**CC(C)(C)c1cc(CO)[nH]n1**

{"bond": "C-C", "radicals_formed": "[CH3] + C[C](C)c1cc(CO)[nH]n1", "enthalpy_of_homolysis_kcal_per_mol": 77.2}
{"bond": "C-O", "radicals_formed": "[CH2]c1cc(C(C)(C)C)n[nH]1 + [OH]", "enthalpy_of_homolysis_kcal_per_mol": 81.0}
{"bond": "C-H", "radicals_formed": "CC(C)(C)c1cc([CH]O)[nH]n1 + [H]", "enthalpy_of_homolysis_kcal_per_mol": 84.3}
{"bond": "C-H", "radicals_formed": "[CH2]C(C)(C)c1cc(CO)[nH]n1 + [H]", "enthalpy_of_homolysis_kcal_per_mol": 102.8}
{"bond": "N-H", "radicals_formed": "CC(C)(C)C1=N[N]C(CO)=C1 + [H]", "enthalpy_of_homolysis_kcal_per_mol": 103.3}
{"bond": "O-H", "radicals_formed": "CC(C)(C)c1cc(C[O])[nH]n1 + [H]", "enthalpy_of_homolysis_kcal_per_mol": 105.3}
{"bond": "C-C", "radicals_formed": "C[C](C)C + OCc1c[c]n[nH]1", "enthalpy_of_homolysis_kcal_per_mol": 105.5}
{"bond": "C-C", "radicals_formed": "CC(C)(C)c1c[c][nH]n1 + [CH2]O", "enthalpy_of_homolysis_kcal_per_mol": 106.6}
{"bond": "C-H", "radicals_formed": "CC(C)(C)c1[c]c(CO)[nH]n1 + [H]", "enthalpy_of_homolysis_kcal_per_mol": 119.9}